Calculated reaction enthalpies from bond strengths (gas phase, 298.15 K, bond dissociation enthalpies in kJ/mol, ±2 kJ/mol)

C[Si](C)(C)CC(N)=S + Br (hydrogen bromide) → C[Si](C)(C)CC(=S)Br + N (ammonia)
Broken: C-N in C[Si](C)(C)CC(N)=S 404, Br-H in Br (hydrogen bromide) 365
Formed: C-Br in C[Si](C)(C)CC(=S)Br 267, N-H in N (ammonia) 449
ΔH = 769 - 716 = 53 kJ/mol